One bond to hydrogen stretched or pressed, calculated positions (bohr) and forces (hartree/bohr, ±0.00018). Atoms in the order of the SMILES, hydrogens last

molecule                          bond    relaxed length (bohr)  length (bohr)  force on H, away from its neighbour (hartree/bohr)  energy above the relaxed shape (hartree)
C=C(/C=C\S(C)(=O)=O)OC(F)(F)F     C1–H15  2.040                  2.244          -0.0553                                             0.0062
O=C(CCl)C[N+](=O)[O-]             C3–H9   2.049                  1.885          0.0737                                              0.0055
C=C(C)[C@@H]1CC[C@H](C2CCC2)C1=O  C8–H25  2.060                  1.813          0.1233                                              0.0134
C=C/C=C(\SC)C(=O)CF               C1–H11  2.044                  1.881          0.0752                                              0.0056
C[Si](C)(C)C(=O)Cc1ccncc1         C3–H17  2.061                  1.897          0.0720                                              0.0054
CS(=O)(=O)c1cccc(CC2CC2)c1        C1–H17  2.055                  1.807          0.1272                                              0.0139

C=C(/C=C\S(C)(=O)=O)OC(F)(F)F:

atom  x (bohr)  y (bohr)  z (bohr)  Fx (hartree/bohr)  Fy (hartree/bohr)  Fz (hartree/bohr)
C1    -2.299    -1.136    -2.859    -0.0046            -0.0434            -0.0271
C2    -0.057    -0.027    -2.622    0.0004             -0.0024            -0.0017
C3    0.546     2.388     -1.410    -0.0004            0.0001             0.0002
C4    -0.321    3.367     0.752     0.0000             0.0001             0.0000
S5    -2.378    1.970     2.982     0.0005             0.0000             0.0007
C6    -0.883    -0.888    3.824     0.0005             0.0003             0.0002
O7    -2.315    3.607     5.135     0.0001             0.0001             -0.0001
O8    -4.746    1.379     1.804     -0.0006            -0.0001            -0.0005
O9    2.000     -1.075    -3.947    0.0006             0.0004             0.0000
C10   3.683     -2.364    -2.539    -0.0002            -0.0002            0.0002
F11   4.779     -0.925    -0.777    0.0000             0.0004             0.0003
F12   2.623     -4.306    -1.328    -0.0001            -0.0002            0.0001
F13   5.448     -3.238    -4.057    0.0002             -0.0001            -0.0004
H14   -3.949    -0.312    -1.992    -0.0006            -0.0013            -0.0007
H15   -2.475    -3.031    -4.048    0.0046             0.0467             0.0293
H16   1.920     3.503     -2.443    0.0000             0.0000             -0.0001
H17   0.281     5.220     1.369     0.0001             -0.0002            0.0000
H18   -0.731    -2.110    2.183     -0.0001            -0.0001            -0.0003
H19   0.959     -0.458    4.622     -0.0003            -0.0001            -0.0001
H20   -2.106    -1.736    5.242     0.0000             0.0000             0.0000

O=C(CCl)C[N+](=O)[O-]:

atom  x (bohr)  y (bohr)  z (bohr)  Fx (hartree/bohr)  Fy (hartree/bohr)  Fz (hartree/bohr)
O1    3.521     0.399     -2.120    -0.0009            0.0002             -0.0002
C2    1.456     0.395     -1.157    0.0002             -0.0009            0.0011
C3    -0.897    0.587     -2.775    -0.0166            -0.0308            0.0618
Cl4   -3.266    2.457     -1.300    -0.0005            0.0002             0.0002
C5    1.220     0.281     1.703     0.0003             0.0002             0.0002
N6    -0.764    -1.529    2.552     -0.0007            -0.0001            0.0007
O7    -1.148    -3.356    1.188     0.0000             0.0000             0.0001
O8    -1.793    -1.111    4.564     0.0005             -0.0001            -0.0008
H9    -0.427    1.379     -4.420    0.0177             0.0317             -0.0642
H10   -1.677    -1.289    -3.070    -0.0001            -0.0005            0.0010
H11   2.996     -0.393    2.479     0.0000             0.0000             0.0000
H12   0.740     2.112     2.496     0.0000             -0.0001            0.0000

C=C(C)[C@@H]1CC[C@H](C2CCC2)C1=O:

atom  x (bohr)  y (bohr)  z (bohr)  Fx (hartree/bohr)  Fy (hartree/bohr)  Fz (hartree/bohr)
C1    -0.646    5.029     0.714     -0.0004            -0.0004            0.0003
C2    -1.565    3.413     2.421     0.0003             0.0005             -0.0001
C3    -4.260    3.527     3.285     -0.0003            0.0001             0.0003
C4    -0.004    1.333     3.618     0.0004             -0.0001            0.0002
C5    2.833     1.386     3.077     0.0001             0.0000             0.0002
C6    3.162     -0.059    0.582     0.0001             -0.0007            0.0001
C7    1.248     -2.215    0.752     0.0016             0.0022             -0.0006
C8    0.173     -3.245    -1.698    0.0704             0.0911             -0.0252
C9    -1.224    -1.464    -3.547    0.0007             0.0013             -0.0003
C10   -0.093    -3.030    -5.737    0.0001             0.0001             -0.0002
C11   1.962     -3.967    -3.888    0.0016             0.0013             -0.0003
C12   -0.835    -1.197    2.465     -0.0001            -0.0002            0.0001
O13   -2.835    -2.231    2.836     0.0001             0.0000             -0.0002
H14   -1.848    6.473     -0.088    0.0000             0.0001             0.0000
H15   1.295     4.981     0.086     0.0002             0.0001             -0.0001
H16   -4.344    3.929     5.308     0.0002             -0.0001            -0.0002
H17   -5.296    4.992     2.283     0.0000             0.0001             -0.0001
H18   -5.196    1.716     2.999     -0.0001            -0.0002            -0.0001
H19   -0.436    1.292     5.636     0.0000             0.0000             -0.0003
H20   3.600     3.293     3.015     -0.0001            0.0001             0.0001
H21   3.818     0.372     4.580     -0.0002            0.0001             -0.0002
H22   2.709     1.159     -1.017    0.0000             0.0001             0.0000
H23   5.087     -0.736    0.322     -0.0001            0.0002             0.0001
H24   2.101     -3.781    1.808     0.0000             -0.0003            0.0003
H25   -0.916    -4.641    -1.308    -0.0739            -0.0951            0.0263
H26   -3.269    -1.347    -3.381    0.0000             -0.0002            0.0002
H27   -0.440    0.440     -3.511    -0.0001            0.0003             -0.0003
H28   -1.354    -4.560    -6.286    -0.0001            -0.0001            0.0000
H29   0.517     -2.025    -7.423    0.0000             -0.0001            0.0001
H30   2.589     -5.922    -4.022    -0.0003            0.0001             0.0002
H31   3.606     -2.726    -3.934    -0.0001            -0.0004            -0.0003

C=C/C=C(\SC)C(=O)CF:

atom  x (bohr)  y (bohr)  z (bohr)  Fx (hartree/bohr)  Fy (hartree/bohr)  Fz (hartree/bohr)
C1    -5.493    -0.349    3.479     -0.0026            0.0709             -0.0134
C2    -3.601    0.818     2.262     -0.0007            0.0019             -0.0002
C3    -1.406    -0.543    1.370     -0.0002            -0.0010            0.0001
C4    0.654     0.489     0.254     -0.0003            0.0004             0.0002
S5    1.007     3.784     0.000     0.0000             -0.0001            0.0002
C6    2.188     4.117     -3.182    0.0007             0.0003             -0.0001
C7    2.830     -1.132    -0.446    0.0010             0.0001             -0.0003
O8    4.938     -0.288    -0.785    -0.0006            -0.0003            0.0001
C9    2.496     -3.985    -0.669    0.0001             -0.0003            0.0000
F10   0.249     -4.661    -1.818    0.0000             0.0000             0.0000
H11   -5.426    -2.195    3.835     0.0026             -0.0738            0.0142
H12   -7.139    0.676     4.114     0.0004             0.0012             -0.0005
H13   -3.688    2.826     1.893     0.0003             0.0002             -0.0002
H14   -1.440    -2.571    1.651     0.0001             0.0004             -0.0001
H15   4.070     3.320     -3.348    -0.0004            0.0001             0.0000
H16   2.257     6.142     -3.529    -0.0001            -0.0002            0.0000
H17   0.898     3.249     -4.522    -0.0001            -0.0001            -0.0001
H18   2.549     -4.838    1.209     0.0000             0.0001             -0.0001
H19   4.056     -4.701    -1.797    -0.0001            0.0003             0.0002

C[Si](C)(C)C(=O)Cc1ccncc1:

atom  x (bohr)  y (bohr)  z (bohr)  Fx (hartree/bohr)  Fy (hartree/bohr)  Fz (hartree/bohr)
C1    -1.858    3.315     0.515     0.0001             0.0000             0.0006
Si2   1.617     2.732     0.379     0.0001             -0.0012            -0.0006
C3    2.796     1.494     3.468     0.0066             -0.0480            -0.0482
C4    3.358     5.622     -0.595    -0.0001            0.0002             -0.0001
C5    2.230     0.259     -2.231    -0.0003            -0.0002            0.0006
O6    2.627     0.989     -4.381    0.0002             0.0002             -0.0008
C7    2.097     -2.574    -1.685    0.0001             0.0001             0.0001
C8    -0.576    -3.264    -0.997    0.0008             0.0001             0.0001
C9    -2.519    -2.952    -2.746    0.0001             0.0002             -0.0004
C10   -4.982    -3.495    -2.034    -0.0007            -0.0002            0.0004
N11   -5.636    -4.306    0.269     -0.0002            0.0001             -0.0006
C12   -3.766    -4.610    1.930     0.0005             -0.0001            0.0003
C13   -1.239    -4.121    1.397     -0.0003            -0.0002            0.0003
H14   -2.576    3.906     -1.323    0.0000             0.0002             -0.0002
H15   -2.277    4.810     1.874     -0.0001            -0.0001            -0.0002
H16   -2.886    1.623     1.089     0.0000             0.0000             0.0000
H17   2.620     2.816     4.817     -0.0069            0.0503             0.0511
H18   4.789     0.976     3.359     -0.0001            -0.0009            -0.0010
H19   1.730     -0.162    4.074     0.0003             -0.0006            -0.0012
H20   5.390     5.293     -0.637    0.0001             -0.0001            0.0000
H21   2.986     7.174     0.709     0.0000             0.0002             0.0000
H22   2.775     6.203     -2.483    0.0000             -0.0001            0.0001
H23   3.363     -3.034    -0.123    -0.0001            0.0000             0.0000
H24   2.711     -3.573    -3.379    -0.0001            0.0000             0.0001
H25   -2.116    -2.280    -4.634    0.0000             0.0001             -0.0002
H26   -6.513    -3.262    -3.369    0.0000             0.0000             0.0001
H27   -4.313    -5.278    3.785     0.0000             0.0000             0.0001
H28   0.184     -4.415    2.835     -0.0001            0.0001             -0.0002

CS(=O)(=O)c1cccc(CC2CC2)c1:

atom  x (bohr)  y (bohr)  z (bohr)  Fx (hartree/bohr)  Fy (hartree/bohr)  Fz (hartree/bohr)
C1    0.397     0.887     -7.616    -0.0520            -0.0578            0.0931
S2    2.797     0.476     -5.327    -0.0012            -0.0005            0.0023
O3    4.655     -1.191    -6.379    0.0003             0.0000             -0.0004
O4    3.496     2.934     -4.424    -0.0002            -0.0003            -0.0007
C5    1.231     -1.132    -2.863    0.0001             -0.0006            0.0005
C6    1.260     -3.758    -2.816    0.0001             0.0008             -0.0002
C7    -0.032    -4.990    -0.890    -0.0001            -0.0006            -0.0001
C8    -1.313    -3.605    0.937     -0.0004            0.0002             0.0005
C9    -1.324    -0.967    0.903     0.0004             0.0000             -0.0004
C10   -2.586    0.508     2.979     -0.0003            0.0000             0.0006
C11   -0.867    0.828     5.237     -0.0001            0.0000             -0.0002
C12   1.046     2.919     5.226     0.0004             0.0001             0.0004
C13   -1.214    3.059     6.952     -0.0001            0.0000             -0.0003
C14   -0.030    0.267     -1.029    0.0001             -0.0006            0.0000
H15   -1.112    2.019     -6.807    -0.0005            -0.0012            0.0013
H16   -0.283    -0.955    -8.209    -0.0009            -0.0011            0.0015
H17   1.173     1.754     -8.998    0.0543             0.0611             -0.0974
H18   2.297     -4.787    -4.242    0.0000             -0.0001            -0.0001
H19   -0.034    -7.031    -0.811    0.0000             0.0001             0.0000
H20   -2.319    -4.585    2.427     0.0002             0.0001             -0.0002
H21   -4.325    -0.444    3.553     0.0001             0.0000             0.0000
H22   -3.118    2.375     2.280     0.0000             0.0001             -0.0001
H23   -0.282    -0.920    6.122     0.0000             0.0000             0.0000
H24   2.872     2.564     6.063     -0.0004            0.0001             -0.0002
H25   1.078     4.159     3.604     0.0000             -0.0001            0.0000
H26   -2.688    4.388     6.474     0.0002             -0.0001            0.0000
H27   -0.912    2.797     8.951     0.0001             0.0000             0.0002
H28   0.036     2.308     -1.105    0.0000             0.0004             0.0001